# Electron affinities of radicals (calculated, isolated molecules, 298.15 K, ±0.02 eV)

radical	anion	electron affinity (eV)
CCc1cccc(C(=O)[N]CS)c1	CCc1cccc(C(=O)[N-]CS)c1	3.227
CCc1cccc(C(=O)NC[S])c1	CCc1cccc(C(=O)NC[S-])c1	2.586